Conformers of C1=C(c2cccs2)C[C@@H]1Cc1ccccc1 (calculated, gas phase, atoms numbered as in the SMILES, hydrogens last, machine-learned potential, ±0.1 kcal/mol):

conformer,shape,energy above the lowest (kcal/mol)
1,C1-C2-C3-C4 179°; C8-C9-C10-C11 -168°; C9-C10-C11-C12 91°,0.00
2,C1-C2-C3-C4 -179°; C8-C9-C10-C11 -48°; C9-C10-C11-C12 100°,0.51
3,C1-C2-C3-C4 179°; C8-C9-C10-C11 -49°; C9-C10-C11-C12 -80°,0.51
4,C1-C2-C3-C4 0°; C8-C9-C10-C11 -170°; C9-C10-C11-C12 94°,0.80
5,C1-C2-C3-C4 -3°; C8-C9-C10-C11 71°; C9-C10-C11-C12 76°,0.88